## Bond lengths and angles of CC(=O)OC[C@@H](O)[C@@H](O)S, calculated (gas phase, atoms numbered as in the SMILES, hydrogens last)

bond: length (Å)
C1-C2: 1.497
C2=O3: 1.210
C2-O4: 1.336
O4-C5: 1.444
C5-C6: 1.524
C6-O7: 1.411
C6-C8: 1.523
C8-O9: 1.396
C8-S10: 1.834
C1-H11: 1.088
C1-H12: 1.087
C1-H13: 1.083
C5-H14: 1.089
C5-H15: 1.086
C6-H16: 1.097
O7-H17: 0.966
C8-H18: 1.087
O9-H19: 0.964
S10-H20: 1.337

angle: value (degrees)
C1-C2-O3: 124.8
C1-C2-O4: 111.5
O3-C2-O4: 123.7
C2-O4-C5: 117.0
O4-C5-C6: 113.1
C5-C6-O7: 113.5
C5-C6-C8: 112.1
O7-C6-C8: 105.5
C6-C8-O9: 110.6
C6-C8-S10: 108.5
O9-C8-S10: 112.9